## Isomers of C9H10O3, computed (gas phase, 298.15 K, ±0.9 kJ/mol)

isomer: enthalpy above the lowest of these (kJ/mol)
C/C=C\C(=O)OCc1ccco1: 8
C/C=C/C(=O)OCc1ccco1: 0